# Conformers (computed, isolated molecules, atoms numbered as in the SMILES, hydrogens last, from a machine-learned potential, ±0.1 kcal/mol)

## C[Si](C)(CC(=O)O)[C@]1(C#N)[C@@H](F)SC[C@H](NOCO)[C@@H]1F

conformer,shape,ΔE (kcal/mol)
1,C1-Si2-C4-C5 53°; Si2-C4-C5-O6 -59°; C4-C5-O7-H30 -173°; C1-Si2-C8-C9 -77°; C14-C15-N16-O17 179°; Si2 on C8 equatorial; C9 on C8 axial; F12 on C11 equatorial; N16 on C15 equatorial; F21 on C20 axial,0.00
2,C1-Si2-C4-C5 55°; Si2-C4-C5-O6 -89°; C4-C5-O7-H30 -178°; C1-Si2-C8-C9 -83°; C14-C15-N16-O17 57°; Si2 on C8 equatorial; C9 on C8 axial; F12 on C11 equatorial; N16 on C15 equatorial; F21 on C20 axial,0.24
3,C1-Si2-C4-C5 57°; Si2-C4-C5-O6 -88°; C4-C5-O7-H30 -179°; C1-Si2-C8-C9 35°; C14-C15-N16-O17 58°; Si2 on C8 equatorial; C9 on C8 axial; F12 on C11 equatorial; N16 on C15 equatorial; F21 on C20 axial,0.45
4,C1-Si2-C4-C5 58°; Si2-C4-C5-O6 -84°; C4-C5-O7-H30 -178°; C1-Si2-C8-C9 -83°; C14-C15-N16-O17 73°; Si2 on C8 equatorial; C9 on C8 axial; F12 on C11 equatorial; N16 on C15 equatorial; F21 on C20 axial,0.97
5,C1-Si2-C4-C5 65°; Si2-C4-C5-O6 -82°; C4-C5-O7-H30 -178°; C1-Si2-C8-C9 34°; C14-C15-N16-O17 -53°; Si2 on C8 equatorial; C9 on C8 axial; F12 on C11 equatorial; N16 on C15 equatorial; F21 on C20 axial,1.78

## C[C@](CF)(CNc1csnn1)[Si](C)(C)C

conformer,shape,ΔE (kcal/mol)
1,C1-C2-C3-F4 -55°; C1-C2-C5-N6 -175°; C2-C5-N6-C7 -107°; C5-N6-C7-C8 24°; C1-C2-Si12-C13 -158°,0.00
2,C1-C2-C3-F4 174°; C1-C2-C5-N6 56°; C2-C5-N6-C7 111°; C5-N6-C7-C8 -27°; C1-C2-Si12-C13 162°,0.07
3,C1-C2-C3-F4 -175°; C1-C2-C5-N6 -171°; C2-C5-N6-C7 171°; C5-N6-C7-C8 158°; C1-C2-Si12-C13 -43°,1.02
4,C1-C2-C3-F4 171°; C1-C2-C5-N6 177°; C2-C5-N6-C7 -175°; C5-N6-C7-C8 -17°; C1-C2-Si12-C13 -68°,1.32
5,C1-C2-C3-F4 -58°; C1-C2-C5-N6 53°; C2-C5-N6-C7 -179°; C5-N6-C7-C8 17°; C1-C2-Si12-C13 58°,1.57

## C[C@H]1C[C@H](S)C(=O)O1

conformer,shape,ΔE (kcal/mol)
1,C3-C4-S5-H16 -163°,0.00
2,C3-C4-S5-H16 -156°,1.05
3,C3-C4-S5-H16 -63°,1.77
4,C3-C4-S5-H16 61°,2.03
5,C3-C4-S5-H16 -87°,2.55